## Computed dissociation curves (isolated molecules, molecules kept rigid in the shapes that they have in contact, zero with the same shapes far apart, ±0.1 kcal/mol)

### C=C(C)F and fluoromethane, CF, C···C

{"distance_angstrom": 3.08, "interaction_energy_kcal_per_mol": -0.6}
{"distance_angstrom": 3.28, "interaction_energy_kcal_per_mol": -2.2}
{"distance_angstrom": 3.48, "interaction_energy_kcal_per_mol": -2.5}
{"distance_angstrom": 3.68, "interaction_energy_kcal_per_mol": -2.4}
{"distance_angstrom": 3.88, "interaction_energy_kcal_per_mol": -2.0}
{"distance_angstrom": 4.18, "interaction_energy_kcal_per_mol": -1.5}
{"distance_angstrom": 4.48, "interaction_energy_kcal_per_mol": -1.1}
{"distance_angstrom": 4.98, "interaction_energy_kcal_per_mol": -0.7}
{"distance_angstrom": 5.48, "interaction_energy_kcal_per_mol": -0.4}
{"distance_angstrom": 6.48, "interaction_energy_kcal_per_mol": -0.2}
{"distance_angstrom": 7.48, "interaction_energy_kcal_per_mol": -0.1}
{"distance_angstrom": 9.48, "interaction_energy_kcal_per_mol": 0.0}

### CC(=O)SCN and fluoroform, FC(F)F, O···C

{"distance_angstrom": 2.60, "interaction_energy_kcal_per_mol": -1.7}
{"distance_angstrom": 2.80, "interaction_energy_kcal_per_mol": -4.3}
{"distance_angstrom": 3.00, "interaction_energy_kcal_per_mol": -4.9}
{"distance_angstrom": 3.20, "interaction_energy_kcal_per_mol": -4.6}
{"distance_angstrom": 3.40, "interaction_energy_kcal_per_mol": -4.0}
{"distance_angstrom": 3.70, "interaction_energy_kcal_per_mol": -3.0}
{"distance_angstrom": 4.00, "interaction_energy_kcal_per_mol": -2.3}
{"distance_angstrom": 4.50, "interaction_energy_kcal_per_mol": -1.4}
{"distance_angstrom": 5.00, "interaction_energy_kcal_per_mol": -0.9}
{"distance_angstrom": 6.00, "interaction_energy_kcal_per_mol": -0.4}
{"distance_angstrom": 7.00, "interaction_energy_kcal_per_mol": -0.3}
{"distance_angstrom": 9.00, "interaction_energy_kcal_per_mol": -0.1}